Distorted molecules: computed forces (eV/Å, ±0.009) and positions (Å); atoms in the order of the SMILES, hydrogens last

## O=C(O)C/C=C\C=C/c1ccncc1

Energy above the relaxed shape: 0.518 eV

atom Fx Fy Fz x y z
O1 -0.310 -1.040 -1.384 -2.024 2.967 -3.078
C2 0.115 2.273 1.436 -1.727 3.393 -2.021
O3 0.525 -0.768 0.217 -2.338 4.524 -1.505
C4 1.601 -0.313 -1.703 -0.629 2.960 -1.088
C5 -0.363 1.015 3.014 -0.059 1.596 -1.535
C6 -0.489 0.981 0.003 0.319 0.632 -0.668
C7 0.945 -2.528 1.255 0.264 0.756 0.778
C8 -1.284 1.938 -3.190 0.530 -0.279 1.682
C9 0.504 -0.434 1.058 0.653 -1.672 1.316
C10 -0.185 -1.651 -1.916 -0.074 -2.325 0.354
C11 1.379 0.816 2.628 0.161 -3.689 0.053
N12 -1.335 0.370 -1.787 1.035 -4.446 0.799
C13 0.025 0.413 0.513 1.678 -3.819 1.762
C14 0.679 -0.510 0.157 1.501 -2.468 2.072
H15 -0.201 0.008 -0.285 -2.998 4.803 -2.140
H16 -0.237 -0.238 1.014 -1.029 2.993 -0.109
H17 -1.102 -0.949 -0.092 0.189 3.761 -1.120
H18 0.080 -0.144 -1.945 0.053 1.428 -2.547
H19 0.264 -0.562 -0.091 0.688 -0.273 -1.090
H20 -0.197 0.869 0.109 0.135 1.704 1.232
H21 0.223 0.290 1.399 0.491 -0.045 2.700
H22 -0.360 0.419 0.003 -0.769 -1.829 -0.291
H23 -0.428 -0.426 -0.685 -0.375 -4.187 -0.708
H24 0.105 0.149 0.173 2.354 -4.445 2.327
H25 0.047 0.020 0.100 2.077 -2.031 2.872

Bond to hydrogen, length, relaxed length, force on H away from its neighbour:
O3–H15 0.957 0.965 0.330
C4–H16 1.058 1.088 1.020
C4–H17 1.145 1.095 -1.448
C5–H18 1.032 1.082 1.940
C6–H19 1.065 1.081 0.605
C7–H20 1.059 1.084 0.849
C8–H21 1.045 1.083 1.419
C10–H22 1.070 1.081 0.426
C11–H23 1.056 1.082 0.912
C13–H24 1.081 1.082 0.070
C14–H25 1.078 1.082 0.107

## CC(=O)Nc1ccc(C#N)cc1

Energy above the relaxed shape: 0.682 eV

atom Fx Fy Fz x y z
C1 -0.026 0.000 0.016 1.064 0.991 3.468
C2 0.036 0.020 0.035 0.110 0.616 2.360
O3 0.005 -0.005 -0.016 -1.082 0.478 2.541
N4 -0.224 0.039 0.326 0.725 0.422 1.144
C5 2.322 0.142 -0.889 0.155 0.022 -0.069
C6 0.290 -0.015 -0.277 -1.209 -0.234 -0.231
C7 -0.031 -0.009 0.017 -1.685 -0.620 -1.475
C8 0.242 0.137 0.376 -0.824 -0.755 -2.563
C9 0.045 -0.012 -0.082 -1.332 -1.149 -3.843
N10 0.020 0.019 0.080 -1.742 -1.464 -4.881
C11 1.982 0.665 1.461 0.539 -0.501 -2.398
C12 -10.927 -2.097 -1.606 1.147 -0.094 -1.145
H13 0.013 -0.003 -0.009 0.502 1.493 4.249
H14 0.005 0.003 0.002 1.501 0.083 3.883
H15 0.004 -0.002 0.003 1.869 1.635 3.120
H16 -0.039 0.002 0.025 1.718 0.572 1.125
H17 0.079 0.010 0.010 -1.876 -0.126 0.607
H18 -0.003 0.004 -0.001 -2.740 -0.818 -1.603
H19 -0.110 -0.069 -0.207 1.211 -0.604 -3.237
H20 6.313 1.170 0.735 2.077 0.078 -1.036

Bond to hydrogen, length, relaxed length, force on H away from its neighbour:
C1–H13 1.085 1.085 -0.015
C1–H14 1.090 1.090 0.000
C1–H15 1.088 1.088 0.001
N4–H16 1.004 1.004 -0.039
C6–H17 1.076 1.076 -0.040
C7–H18 1.081 1.081 0.002
C11–H19 1.080 1.080 0.099
C12–H20 0.952 1.082 6.462

## CC(C)(C)[C@H]1CC[C@H](CCO)C1

Energy above the relaxed shape: 6.706 eV

atom Fx Fy Fz x y z
C1 2.327 2.218 7.451 1.673 -1.423 1.695
C2 -0.774 4.034 -1.663 1.505 -1.433 0.307
C3 1.238 -8.183 -2.663 0.547 -2.414 0.054
C4 4.257 3.267 -4.794 2.761 -1.729 -0.308
C5 1.316 -1.074 5.455 0.964 0.000 -0.228
C6 3.880 5.906 -5.281 0.715 0.022 -1.603
C7 4.119 1.117 11.297 -0.185 1.258 -1.856
C8 0.017 -3.966 -4.679 -1.207 1.097 -0.581
C9 1.592 0.462 2.684 -2.050 2.267 -0.307
C10 -3.315 1.241 -1.395 -2.974 2.022 0.871
O11 3.477 0.595 -3.361 -3.997 1.081 0.432
C12 -4.534 -5.838 -5.310 -0.302 0.429 0.499
H13 0.372 -1.050 -1.216 0.841 -1.069 2.388
H14 -0.310 -0.288 -0.479 2.419 -0.630 1.992
H15 -1.171 0.472 -0.982 2.209 -2.297 2.189
H16 0.532 0.309 0.296 0.352 -2.713 -0.997
H17 -0.782 3.267 -1.578 0.906 -3.577 0.595
H18 -4.080 1.000 2.168 -0.363 -2.334 0.424
H19 -2.967 -2.605 -0.564 3.712 -0.838 -0.077
H20 0.415 -0.069 3.146 2.654 -1.740 -1.541
H21 0.854 -1.612 0.462 3.120 -2.659 -0.008
H22 -0.110 -0.976 -1.145 1.678 0.784 0.170
H23 -0.752 -2.526 -1.093 0.292 -0.781 -2.063
H24 -3.129 -1.882 1.063 1.839 0.413 -2.164
H25 -3.153 1.372 -6.521 -0.628 1.488 -2.656
H26 -0.734 -2.036 -2.060 0.388 2.237 -1.356
H27 0.475 0.994 1.855 -1.840 0.277 -1.142
H28 -0.286 0.081 -0.881 -2.621 2.666 -1.109
H29 -1.003 0.180 -0.085 -1.265 3.007 0.008
H30 0.695 -0.868 0.294 -3.508 2.996 1.073
H31 1.285 -0.201 1.390 -2.571 1.593 1.731
H32 -2.452 -0.137 2.779 -4.696 0.902 0.968
H33 1.749 5.299 6.123 -0.079 1.031 1.177
H34 0.950 1.495 -0.716 -0.885 -0.457 0.973

Bond to hydrogen, length, relaxed length, force on H away from its neighbour:
C1–H13 1.139 1.090 -1.338
C1–H14 1.129 1.092 -0.533
C1–H15 1.138 1.091 -1.340
C3–H16 1.110 1.090 -0.457
C3–H17 1.332 1.091 -3.704
C3–H18 0.986 1.090 4.662
C4–H19 1.323 1.091 -3.984
C4–H20 1.238 1.090 -3.169
C4–H21 1.041 1.093 1.868
C5–H22 1.133 1.096 -1.147
C6–H23 1.018 1.092 2.800
C6–H24 1.316 1.089 -3.686
C7–H25 0.943 1.091 7.348
C7–H26 1.240 1.095 -2.778
C8–H27 1.178 1.093 -1.830
C9–H28 1.062 1.093 0.849
C9–H29 1.124 1.094 -0.606
C10–H30 1.129 1.093 -1.025
C10–H31 1.042 1.094 1.727
O11–H32 0.899 0.958 3.591
C12–H33 0.934 1.092 8.280
C12–H34 1.162 1.090 -1.909

## CC(=O)C[C@H]1C[C@@H]1OC(C)=O

Energy above the relaxed shape: 2.077 eV

atom Fx Fy Fz x y z
C1 2.717 4.562 0.798 0.449 1.609 2.180
C2 -0.446 -0.466 -1.151 0.336 2.271 0.883
O3 -0.172 0.452 0.398 -0.503 3.089 0.580
C4 2.441 -0.859 -3.549 1.216 1.747 -0.188
C5 0.278 5.436 -0.858 0.444 0.617 -1.049
C6 2.692 1.853 6.553 1.254 -0.248 -2.065
C7 -1.185 -5.046 -0.439 0.691 -0.690 -0.718
O8 2.357 1.350 -2.053 -0.451 -1.632 -0.861
C9 -2.729 -2.158 0.525 -1.187 -1.722 0.185
C10 -0.205 -3.498 2.450 -2.378 -2.618 -0.099
O11 0.767 1.197 1.431 -0.995 -1.252 1.259
H12 -0.972 -4.697 -0.289 0.346 0.632 2.148
H13 -1.301 0.329 1.224 -0.153 2.121 2.858
H14 -0.474 -0.072 -0.227 1.494 1.775 2.534
H15 -1.829 1.264 -0.331 2.206 1.207 0.151
H16 -0.662 -1.810 1.854 1.514 2.609 -0.964
H17 0.700 -0.553 0.578 -0.535 0.968 -1.439
H18 -0.444 0.202 -0.227 2.343 -0.174 -2.045
H19 -2.570 -1.682 -4.409 0.817 -0.567 -2.868
H20 0.664 0.424 0.168 1.250 -1.059 0.116
H21 1.579 0.886 -2.407 -2.984 -2.892 0.911
H22 -1.066 1.030 -1.018 -3.042 -2.223 -0.800
H23 -0.138 1.857 0.982 -2.081 -3.641 -0.580

Bond to hydrogen, length, relaxed length, force on H away from its neighbour:
C1–H12 0.983 1.092 4.780
C1–H13 1.041 1.086 1.711
C1–H14 1.116 1.090 -0.527
C4–H15 1.178 1.092 -2.213
C4–H16 1.198 1.091 -2.669
C5–H17 1.111 1.081 -0.995
C6–H18 1.092 1.080 -0.433
C6–H19 0.968 1.079 5.371
C7–H20 1.070 1.080 0.332
C10–H21 1.209 1.084 -3.002
C10–H22 1.043 1.089 1.753
C10–H23 1.169 1.088 -2.065

## OCC/C=C/C=C\C=C/c1ccncc1

Energy above the relaxed shape: 0.414 eV

atom Fx Fy Fz x y z
O1 -0.778 -0.304 -0.338 1.606 4.101 2.286
C2 -1.753 -0.106 -1.442 2.977 4.025 1.931
C3 2.170 -0.704 1.678 3.353 2.616 1.586
C4 -1.425 -0.437 -1.910 2.665 2.064 0.442
C5 0.494 0.599 -0.164 1.650 1.167 0.495
C6 0.941 0.614 -0.845 0.887 0.744 -0.657
C7 -0.665 -1.160 2.169 -0.131 -0.114 -0.681
C8 1.249 1.516 -2.230 -0.726 -0.734 0.558
C9 -1.960 -1.370 0.945 -1.667 -1.656 0.556
C10 -0.087 0.058 0.739 -2.272 -2.388 -0.581
C11 0.919 0.149 -1.017 -1.510 -2.854 -1.622
C12 0.446 -0.388 -0.240 -2.129 -3.520 -2.685
N13 0.243 -0.125 -0.051 -3.430 -3.796 -2.715
C14 0.541 -0.132 -1.333 -4.154 -3.414 -1.644
C15 0.949 0.873 1.009 -3.641 -2.727 -0.594
H16 0.674 0.464 0.751 1.081 3.664 1.578
H17 0.768 0.360 1.232 3.527 4.415 2.731
H18 0.309 0.188 -0.280 3.131 4.669 1.070
H19 -0.650 -0.228 0.181 4.455 2.641 1.390
H20 0.184 0.532 -0.617 3.179 1.964 2.480
H21 -0.011 -0.103 0.551 2.897 2.469 -0.560
H22 -0.152 -0.183 0.604 1.407 0.738 1.441
H23 -0.146 -0.137 0.353 1.225 1.159 -1.616
H24 -0.349 0.013 -0.800 -0.560 -0.425 -1.597
H25 0.194 0.170 0.731 -0.437 -0.292 1.477
H26 0.349 0.092 -0.693 -2.124 -1.899 1.539
H27 -0.565 -0.230 0.103 -0.431 -2.649 -1.671
H28 -0.639 0.289 0.577 -1.505 -3.873 -3.534
H29 -1.012 -0.281 0.175 -5.185 -3.619 -1.733
H30 -0.241 -0.033 0.162 -4.262 -2.389 0.216

Bond to hydrogen, length, relaxed length, force on H away from its neighbour:
O1–H16 0.984 0.961 -1.106
C2–H17 1.046 1.087 1.480
C2–H18 1.086 1.094 0.377
C3–H19 1.120 1.092 -0.677
C3–H20 1.120 1.091 -0.831
C4–H21 1.105 1.088 -0.540
C5–H22 1.067 1.084 0.644
C6–H23 1.098 1.084 -0.405
C7–H24 1.058 1.081 0.830
C8–H25 1.060 1.082 0.758
C9–H26 1.111 1.084 -0.777
C11–H27 1.099 1.080 -0.602
C12–H28 1.111 1.082 -0.891
C14–H29 1.055 1.083 1.029
C15–H30 1.075 1.083 0.251

## CCCC(=O)O/N=C/Cc1ccccc1

Energy above the relaxed shape: 5.625 eV

atom Fx Fy Fz x y z
C1 3.424 2.661 -4.965 -2.093 3.782 1.759
C2 -1.770 3.707 2.556 -2.882 2.848 2.525
C3 2.729 -4.193 -1.068 -3.062 1.574 1.938
C4 -1.259 2.611 -0.364 -1.596 0.796 2.006
O5 -1.356 -1.340 -1.102 -0.675 1.118 2.730
O6 1.486 -0.649 1.895 -1.629 -0.080 0.957
N7 -1.248 -1.631 -5.824 -0.495 -1.038 1.147
C8 5.223 -1.161 6.895 -0.487 -1.686 -0.070
C9 1.965 9.022 7.145 0.704 -2.736 -0.306
C10 -4.173 -6.377 -3.670 1.711 -2.180 -1.215
C11 4.453 9.106 5.050 2.507 -1.215 -1.018
C12 -1.611 -2.948 -3.504 3.450 -0.677 -1.901
C13 2.151 3.190 1.899 3.468 -1.300 -3.237
C14 -0.444 0.703 3.309 2.617 -2.339 -3.474
C15 5.783 7.987 1.810 1.750 -2.836 -2.485
H16 -2.898 0.456 0.361 -0.926 3.476 1.562
H17 -0.273 -1.085 0.305 -2.013 4.842 2.114
H18 1.440 -0.779 2.441 -2.614 3.980 0.657
H19 1.023 -1.370 0.798 -3.876 3.441 2.543
H20 -0.870 -0.094 -0.569 -2.407 2.775 3.536
H21 -0.808 -0.147 -0.695 -3.604 0.931 2.631
H22 -0.367 0.031 1.420 -3.303 1.535 0.837
H23 -3.188 1.349 -3.176 -1.041 -1.593 -0.880
H24 -2.470 -7.117 -1.857 0.468 -3.621 -0.504
H25 -1.270 -0.257 -2.518 1.227 -2.742 0.805
H26 0.102 -2.722 -2.932 2.417 -0.459 0.055
H27 0.790 1.008 0.546 4.010 0.184 -1.725
H28 -1.461 -1.037 1.189 4.213 -0.859 -4.003
H29 -0.024 -1.903 -3.518 2.709 -2.821 -4.339
H30 -5.077 -7.019 -1.855 1.270 -3.570 -2.780

Bond to hydrogen, length, relaxed length, force on H away from its neighbour:
C1–H16 1.222 1.089 -2.939
C1–H17 1.121 1.089 -0.949
C1–H18 1.235 1.091 -2.911
C2–H19 1.158 1.091 -1.568
C2–H20 1.119 1.089 -0.877
C3–H21 1.090 1.093 0.047
C3–H22 1.128 1.090 -1.309
C8–H23 0.986 1.088 4.529
C9–H24 0.937 1.091 7.736
C9–H25 1.228 1.089 -2.818
C11–H26 1.316 1.083 -3.962
C12–H27 1.042 1.080 1.350
C13–H28 1.156 1.082 -2.125
C14–H29 0.994 1.081 3.980
C15–H30 0.925 1.084 8.793